Computed bond dissociation enthalpy by substituent (gas phase, 298.15 K, ±0.5 kcal/mol)

{"substituent": "hydroxymethyl", "molecule": "CC(=O)OC(C)CCCO", "product": "CC(=O)O[CH]CCCO + [CH3]", "bond_dissociation_enthalpy_kcal_per_mol": 89.1}
{"substituent": "aminomethyl", "molecule": "CC(=O)OC(C)CCCN", "product": "CC(=O)O[CH]CCCN + [CH3]", "bond_dissociation_enthalpy_kcal_per_mol": 89.6}
{"substituent": "isopropyl", "molecule": "CC(=O)OC(C)CCC(C)C", "product": "CC(=O)O[CH]CCC(C)C + [CH3]", "bond_dissociation_enthalpy_kcal_per_mol": 89.9}
{"substituent": "methylthio", "molecule": "CSCCC(C)OC(C)=O", "product": "CSCC[CH]OC(C)=O + [CH3]", "bond_dissociation_enthalpy_kcal_per_mol": 90.0}
{"substituent": "ethyl", "molecule": "CCCCC(C)OC(C)=O", "product": "CCCC[CH]OC(C)=O + [CH3]", "bond_dissociation_enthalpy_kcal_per_mol": 90.0}
{"substituent": "methyl", "molecule": "CCCC(C)OC(C)=O", "product": "CCC[CH]OC(C)=O + [CH3]", "bond_dissociation_enthalpy_kcal_per_mol": 90.1}
{"substituent": "benzyl", "molecule": "CC(=O)OC(C)CCCc1ccccc1", "product": "CC(=O)O[CH]CCCc1ccccc1 + [CH3]", "bond_dissociation_enthalpy_kcal_per_mol": 90.1}
{"substituent": "tert-butyl", "molecule": "CC(=O)OC(C)CCC(C)(C)C", "product": "CC(=O)O[CH]CCC(C)(C)C + [CH3]", "bond_dissociation_enthalpy_kcal_per_mol": 90.1}
{"substituent": "cyclopropyl", "molecule": "CC(=O)OC(C)CCC1CC1", "product": "CC(=O)O[CH]CCC1CC1 + [CH3]", "bond_dissociation_enthalpy_kcal_per_mol": 90.2}
{"substituent": "H", "molecule": "CCC(C)OC(C)=O", "product": "CC[CH]OC(C)=O + [CH3]", "bond_dissociation_enthalpy_kcal_per_mol": 90.2}
{"substituent": "bromo", "molecule": "CC(=O)OC(C)CCBr", "product": "CC(=O)O[CH]CCBr + [CH3]", "bond_dissociation_enthalpy_kcal_per_mol": 90.3}
{"substituent": "vinyl", "molecule": "C=CCCC(C)OC(C)=O", "product": "C=CCC[CH]OC(C)=O + [CH3]", "bond_dissociation_enthalpy_kcal_per_mol": 90.4}
{"substituent": "phenyl", "molecule": "CC(=O)OC(C)CCc1ccccc1", "product": "CC(=O)O[CH]CCc1ccccc1 + [CH3]", "bond_dissociation_enthalpy_kcal_per_mol": 90.4}
{"substituent": "chloro", "molecule": "CC(=O)OC(C)CCCl", "product": "CC(=O)O[CH]CCCl + [CH3]", "bond_dissociation_enthalpy_kcal_per_mol": 90.4}
{"substituent": "trifluoromethyl", "molecule": "CC(=O)OC(C)CCC(F)(F)F", "product": "CC(=O)O[CH]CCC(F)(F)F + [CH3]", "bond_dissociation_enthalpy_kcal_per_mol": 90.4}
{"substituent": "fluoro", "molecule": "CC(=O)OC(C)CCF", "product": "CC(=O)O[CH]CCF + [CH3]", "bond_dissociation_enthalpy_kcal_per_mol": 90.4}
{"substituent": "ethynyl", "molecule": "C#CCCC(C)OC(C)=O", "product": "C#CCC[CH]OC(C)=O + [CH3]", "bond_dissociation_enthalpy_kcal_per_mol": 90.5}
{"substituent": "dimethylamino", "molecule": "CC(=O)OC(C)CCN(C)C", "product": "CC(=O)O[CH]CCN(C)C + [CH3]", "bond_dissociation_enthalpy_kcal_per_mol": 90.5}
{"substituent": "methoxy", "molecule": "COCCC(C)OC(C)=O", "product": "COCC[CH]OC(C)=O + [CH3]", "bond_dissociation_enthalpy_kcal_per_mol": 90.6}
{"substituent": "nitro", "molecule": "CC(=O)OC(C)CC[N+](=O)[O-]", "product": "CC(=O)O[CH]CC[N+](=O)[O-] + [CH3]", "bond_dissociation_enthalpy_kcal_per_mol": 90.6}
{"substituent": "carboxy", "molecule": "CC(=O)OC(C)CCC(=O)O", "product": "CC(=O)O[CH]CCC(=O)O + [CH3]", "bond_dissociation_enthalpy_kcal_per_mol": 90.6}
{"substituent": "acetoxy", "molecule": "CC(=O)OCCC(C)OC(C)=O", "product": "CC(=O)O[CH]CCOC(C)=O + [CH3]", "bond_dissociation_enthalpy_kcal_per_mol": 90.7}
{"substituent": "formyl", "molecule": "CC(=O)OC(C)CCC=O", "product": "CC(=O)O[CH]CCC=O + [CH3]", "bond_dissociation_enthalpy_kcal_per_mol": 90.7}
{"substituent": "cyano", "molecule": "CC(=O)OC(C)CCC#N", "product": "CC(=O)O[CH]CCC#N + [CH3]", "bond_dissociation_enthalpy_kcal_per_mol": 90.8}
{"substituent": "mercapto", "molecule": "CC(=O)OC(C)CCS", "product": "CC(=O)O[CH]CCS + [CH3]", "bond_dissociation_enthalpy_kcal_per_mol": 90.9}
{"substituent": "methylsulfonyl", "molecule": "CC(=O)OC(C)CCS(C)(=O)=O", "product": "CC(=O)O[CH]CCS(C)(=O)=O + [CH3]", "bond_dissociation_enthalpy_kcal_per_mol": 91.0}
{"substituent": "methoxycarbonyl", "molecule": "COC(=O)CCC(C)OC(C)=O", "product": "COC(=O)CC[CH]OC(C)=O + [CH3]", "bond_dissociation_enthalpy_kcal_per_mol": 91.0}
{"substituent": "amino", "molecule": "CC(=O)OC(C)CCN", "product": "CC(=O)O[CH]CCN + [CH3]", "bond_dissociation_enthalpy_kcal_per_mol": 91.2}
{"substituent": "acetyl", "molecule": "CC(=O)CCC(C)OC(C)=O", "product": "CC(=O)CC[CH]OC(C)=O + [CH3]", "bond_dissociation_enthalpy_kcal_per_mol": 91.6}
{"substituent": "carbamoyl", "molecule": "CC(=O)OC(C)CCC(N)=O", "product": "CC(=O)O[CH]CCC(N)=O + [CH3]", "bond_dissociation_enthalpy_kcal_per_mol": 92.1}
{"substituent": "hydroxy", "molecule": "CC(=O)OC(C)CCO", "product": "CC(=O)O[CH]CCO + [CH3]", "bond_dissociation_enthalpy_kcal_per_mol": 92.6}
{"substituent": "acetamido", "molecule": "CC(=O)NCCC(C)OC(C)=O", "product": "CC(=O)NCC[CH]OC(C)=O + [CH3]", "bond_dissociation_enthalpy_kcal_per_mol": 92.9}